Conformers (calculated, isolated molecules, atoms numbered as in the SMILES, hydrogens last, machine-learned potential, ±0.004 eV)

**C=C(CO)CO/C=C/CCO**

conformer,shape,relative energy (eV)
1,C1-C2-C3-O4 -133°; C2-C3-O4-H16 -73°; C1-C2-C5-O6 -146°; C2-C5-O6-C7 75°; C5-O6-C7-C8 -1°,0.000
2,C1-C2-C3-O4 -118°; C2-C3-O4-H16 64°; C1-C2-C5-O6 -120°; C2-C5-O6-C7 -176°; C5-O6-C7-C8 -1°,0.005
3,C1-C2-C3-O4 -118°; C2-C3-O4-H16 -126°; C1-C2-C5-O6 -121°; C2-C5-O6-C7 -96°; C5-O6-C7-C8 -13°; hydrogen bond O4-H···O11 1.94 Å,0.010
4,C1-C2-C3-O4 4°; C2-C3-O4-H16 -171°; C1-C2-C5-O6 126°; C2-C5-O6-C7 180°; C5-O6-C7-C8 0°,0.032
5,C1-C2-C3-O4 1°; C2-C3-O4-H16 -172°; C1-C2-C5-O6 138°; C2-C5-O6-C7 -72°; C5-O6-C7-C8 -4°,0.035

**C[C@H]1CCN[C@H]2[C@H]3CCSC[C@@H]3C[C@@H]21**

conformer,shape,relative energy (eV)
1,C1 on C2 equatorial; C7 on C6 equatorial; C13 on C14 equatorial; C6 on C7 equatorial; C13 on C12 equatorial,0.000
2,differs in other angles,0.123

**C[C@H]1CCN[C@H]2[C@@H]1C[C@H]1CSCC[C@H]12**

conformer,shape,relative energy (eV)
1,differs in other angles,0.000
2,differs in other angles,0.051
3,differs in other angles,0.125
4,differs in other angles,0.201
5,differs in other angles,0.240

**C[C@H]1CCN[C@H]2[C@@H]3CCSC[C@H]3C[C@H]21**

conformer,shape,relative energy (eV)
1,C1 on C2 equatorial; C7 on C6 equatorial; C13 on C14 axial; C6 on C7 equatorial; C13 on C12 equatorial,0.000
2,differs in other angles,0.111
3,differs in other angles,0.148
4,differs in other angles,0.334
5,differs in other angles,0.360

**C[C@H]1CCN[C@@H]2[C@H]3CCSC[C@H]3C[C@H]21**

conformer,shape,relative energy (eV)
1,differs in other angles,0.000
2,differs in other angles,0.191
3,differs in other angles,0.224
4,differs in other angles,0.252

**CC(C)(C)[C@H]1CCC=C[C@@H]1Br**

conformer,shape,relative energy (eV)
1,C1-C2-C5-C6 42°,0.000
2,C1-C2-C5-C6 -178°,0.046